Calculated isomers of C8H13BO2 (gas phase, 298.15 K, from a machine-learned potential, ±0.009 eV):

isomer                 ΔH relative to the lowest isomer listed (eV)
C=C(/C=C/B(O)O)C1CCC1  0.000
C=C(/C=C\B(O)O)C1CCC1  0.136